Conformers of CP(C)CC(=O)[C@H]1CO1, calculated (gas phase, atoms numbered as in the SMILES, hydrogens last, from a machine-learned potential, ±0.004 eV)

conformer	shape	ΔE (eV)
1	C1-P2-C4-C5 38°; P2-C4-C5-O6 81°; C4-C5-C7-C8 -57°	0.000
2	C1-P2-C4-C5 72°; P2-C4-C5-O6 -84°; C4-C5-C7-C8 -45°	0.029
3	C1-P2-C4-C5 -35°; P2-C4-C5-O6 -67°; C4-C5-C7-C8 -35°	0.079
4	C1-P2-C4-C5 173°; P2-C4-C5-O6 -101°; C4-C5-C7-C8 138°	0.127
5	C1-P2-C4-C5 -77°; P2-C4-C5-O6 96°; C4-C5-C7-C8 -130°	0.184